Calculated conformers (gas phase, atoms numbered as in the SMILES, hydrogens last, ±0.4 kJ/mol):

OB(O)[C@H]1C=CCOO1

conformer: shape | energy above the lowest (kJ/mol)
1: H10-O1-B2-O3 2°; O1-B2-O3-H11 -175°; O1-B2-C4-C5 77°; hydrogen bond O3-H···O8 2.06 Å | 0.00
2: H10-O1-B2-O3 180°; O1-B2-O3-H11 -178°; O1-B2-C4-C5 -109°; hydrogen bond O1-H···O9 2.19 Å | 13.18
3: H10-O1-B2-O3 -176°; O1-B2-O3-H11 -177°; O1-B2-C4-C5 -99°; hydrogen bond O1-H···O8 2.03 Å | 14.43
4: H10-O1-B2-O3 178°; O1-B2-O3-H11 -177°; O1-B2-C4-C5 45°; hydrogen bond O3-H···O9 2.27 Å | 14.94
5: H10-O1-B2-O3 0°; O1-B2-O3-H11 0°; O1-B2-C4-C5 56° | 27.59

O=S(=O)(O)OCc1ccc(C(F)(F)F)cc1

1: O1-S2-O4-H17 167°; O1-S2-O5-C6 -163°; S2-O5-C6-C7 -69°; O5-C6-C7-C8 107°; C9-C10-C11-F12 -150° | 0.00
2: O1-S2-O4-H17 165°; O1-S2-O5-C6 -163°; S2-O5-C6-C7 -69°; O5-C6-C7-C8 109°; C9-C10-C11-F12 33° | 0.05
3: O1-S2-O4-H17 -28°; O1-S2-O5-C6 -163°; S2-O5-C6-C7 -75°; O5-C6-C7-C8 104°; C9-C10-C11-F12 -96° | 0.28
4: O1-S2-O4-H17 163°; O1-S2-O5-C6 37°; S2-O5-C6-C7 -106°; O5-C6-C7-C8 92°; C9-C10-C11-F12 -30° | 2.90

CC(=O)Nc1coc(C)n1

1: C1-C2-N4-C5 -179°; C2-N4-C5-C6 -1° | 0.00
2: C1-C2-N4-C5 1°; C2-N4-C5-C6 -1° | 17.01
3: C1-C2-N4-C5 0°; C2-N4-C5-C6 -180° | 24.35

COC(=O)ONc1ccccc1

1: C1-O2-C3-O4 1°; O2-C3-O5-N6 -175°; C3-O5-N6-C7 88°; O5-N6-C7-C8 35° | 0.00
2: C1-O2-C3-O4 -1°; O2-C3-O5-N6 175°; C3-O5-N6-C7 -87°; O5-N6-C7-C8 145° | 0.10
3: C1-O2-C3-O4 178°; O2-C3-O5-N6 177°; C3-O5-N6-C7 -94°; O5-N6-C7-C8 142°; hydrogen bond N6-H···O4 2.08 Å | 12.49
4: C1-O2-C3-O4 0°; O2-C3-O5-N6 5°; C3-O5-N6-C7 -107°; O5-N6-C7-C8 -157° | 15.33

CN(C)[C@H](CC=O)CCc1ccccc1

1: C1-N2-C4-C5 70°; N2-C4-C5-C6 46°; C4-C5-C6-O7 -135°; N2-C4-C8-C9 -170°; C4-C8-C9-C10 174° | 0.00
2: C1-N2-C4-C5 -164°; N2-C4-C5-C6 46°; C4-C5-C6-O7 -133°; N2-C4-C8-C9 -143°; C4-C8-C9-C10 -60° | 1.03
3: C1-N2-C4-C5 -71°; N2-C4-C5-C6 164°; C4-C5-C6-O7 118°; N2-C4-C8-C9 -55°; C4-C8-C9-C10 -178° | 2.53
4: C1-N2-C4-C5 69°; N2-C4-C5-C6 142°; C4-C5-C6-O7 128°; N2-C4-C8-C9 -168°; C4-C8-C9-C10 58° | 2.78
5: C1-N2-C4-C5 56°; N2-C4-C5-C6 159°; C4-C5-C6-O7 -5°; N2-C4-C8-C9 -51°; C4-C8-C9-C10 89° | 2.97

C=C[C@H](CCl)OC/C=C\C(=O)O

1: C1-C2-C3-C4 -120°; C2-C3-C4-Cl5 173°; C2-C3-O6-C7 -76°; C3-O6-C7-C8 180°; O6-C7-C8-C9 179° | 0.00
2: C1-C2-C3-C4 -123°; C2-C3-C4-Cl5 65°; C2-C3-O6-C7 -70°; C3-O6-C7-C8 -177°; O6-C7-C8-C9 179° | 0.05
3: C1-C2-C3-C4 -118°; C2-C3-C4-Cl5 171°; C2-C3-O6-C7 -80°; C3-O6-C7-C8 -78°; O6-C7-C8-C9 175° | 1.20
4: C1-C2-C3-C4 -118°; C2-C3-C4-Cl5 -58°; C2-C3-O6-C7 -68°; C3-O6-C7-C8 -179°; O6-C7-C8-C9 178° | 2.19
5: C1-C2-C3-C4 -123°; C2-C3-C4-Cl5 65°; C2-C3-O6-C7 -72°; C3-O6-C7-C8 179°; O6-C7-C8-C9 175° | 7.00